# Tautomeric equilibria (calculated, isolated molecules, 298.15 K, machine-learned potential, ±2 kJ/mol)

tautomer A,tautomer B,ΔH (A to B) (kJ/mol),ΔG (A to B) (kJ/mol)
CSc1cnc(Cl)[nH]1,CSc1c[nH]c(Cl)n1,-6.8,-7.7
CSc1cnc(N(C)C)[nH]1,CSc1c[nH]c(N(C)C)n1,2.3,2.6
CSc1cnc(OC(C)=O)[nH]1,CSc1c[nH]c(OC(C)=O)n1,1.0,1.5
C=C(O)Oc1ncc(SC)[nH]1,CSc1c[nH]c(OC(C)=O)n1,-91.1,-94.0
C=C(O)Oc1nc(SC)c[nH]1,CSc1c[nH]c(OC(C)=O)n1,-93.0,-95.6
CSc1ncc(-c2ccccc2)[nH]1,CSc1nc(-c2ccccc2)c[nH]1,-4.4,-4.3